## Isomers, calculated (gas phase, 298.15 K)

### C7H16FNSi (±0.8 kJ/mol)

isomer: ΔH relative to the lowest isomer listed (kJ/mol)
C[Si](C)(C)[C@@H]1CN[C@@H](F)C1: 0.4
C[Si](C)(C)[C@@H]1CN[C@H](F)C1: 0.0

### C8H8ClFN2O3 (±1 kJ/mol)

OCO[C@@](Cl)(/C=N\O)c1ccc(F)nc1: 8.9
OCO[C@@](Cl)(/C=N/O)c1ccc(F)nc1: 0.0

### C13H25N7O2 (±1.3 kJ/mol)

NNCOc1nc(NN)nn1CCC[C@@]12CCC[C@H]1CCO2: 56.7
NNCOc1nc(NN)nn1CCC[C@@]12CCC[C@@H]1CCO2: 0.0

### C10H12O2 (±0.9 kJ/mol)

CC#C[C@@H](C=O)/C=C\CC(C)=O: 4.4
CC#C[C@@H](C=O)/C=C/CC(C)=O: 0.0

### C17H26N2O3S (±4 kJ/mol)

C#C[C@@]1(SCC(=O)NC2CCC2)CN[C@H](C(C)=O)[C@@H](CCO)C1: 180.1
CCO[C@@H](C)C(C)(C)c1ccc(O[C@H]2CCCS2)nc1/C=N/O: 167.9
O=CN1CC[C@@H]2SCC[C@@H]2[C@H](C(=O)[C@H]2CN[C@@H]3CCCO[C@@H]23)C1: 0.0

### C12H14 (±0.9 kJ/mol)

CC#C[C@H]1C=C[C@H](C2CC2)C=C1: 0.1
CC#C[C@H]1C=C[C@@H](C2CC2)C=C1: 0.0

### C9H6N2O (±2 kJ/mol)

N#CCOc1cccc(C#N)c1: 82.0
N#Cc1ccc(-c2ccco2)[nH]1: 62.2
N#Cc1ccc(CN=C=O)cc1: 0.0

### C8H14O2 (±0.8 kJ/mol)

CC(=O)[C@H]1CC[C@@H](O)CC1: 1.6
CC(=O)[C@H]1CC[C@H](O)CC1: 0.0